Effects of one substituent (computed, gas phase, 298.15 K, machine-learned potential, ±0.5 kcal/mol)

Bond dissociation enthalpy

| substituent | molecule | product | bond dissociation enthalpy (kcal/mol) |
| --- | --- | --- | --- |
| trifluoromethyl | CC(C)c1cocc1C(F)(F)F | CC(C)c1co[c]c1C(F)(F)F + [H] | 120.9 |
| phenyl | CC(C)c1cocc1-c1ccccc1 | CC(C)c1co[c]c1-c1ccccc1 + [H] | 118.7 |
| acetoxy | CC(=O)Oc1cocc1C(C)C | CC(=O)Oc1[c]occ1C(C)C + [H] | 120.8 |
| dimethylamino | CC(C)c1cocc1N(C)C | CC(C)c1co[c]c1N(C)C + [H] | 118.7 |
| ethynyl | C#Cc1cocc1C(C)C | C#Cc1[c]occ1C(C)C + [H] | 120.1 |

| substituent | molecule | product | bond dissociation enthalpy (kcal/mol) |
| --- | --- | --- | --- |
| carboxy | O=CN1CCN(C(=O)O)CC1 | O=CN1C[CH]N(C(=O)O)CC1 + [H] | 94.9 |
| methylthio | CSN1CCN(C=O)CC1 | CSN1[CH]CN(C=O)CC1 + [H] | 94.3 |
| acetyl | CC(=O)N1CCN(C=O)CC1 | CC(=O)N1[CH]CN(C=O)CC1 + [H] | 93.7 |
| ethynyl | C#CN1CCN(C=O)CC1 | C#CN1[CH]CN(C=O)CC1 + [H] | 94.5 |
| phenyl | O=CN1CCN(c2ccccc2)CC1 | O=CN1C[CH]N(c2ccccc2)CC1 + [H] | 91.6 |

Hydration of the carbonyl group with O

| substituent | molecule | product | reaction enthalpy (kcal/mol) |
| --- | --- | --- | --- |
| methyl | CCC(=O)C(O)OC(F)(F)F | CCC(O)(O)C(O)OC(F)(F)F | -7.8 |
| hydroxy | O=C(CO)C(O)OC(F)(F)F | OCC(O)(O)C(O)OC(F)(F)F | -9.3 |
| 2-furyl | O=C(Cc1ccco1)C(O)OC(F)(F)F | OC(OC(F)(F)F)C(O)(O)Cc1ccco1 | -9.6 |
| cyanomethyl | N#CCCC(=O)C(O)OC(F)(F)F | N#CCCC(O)(O)C(O)OC(F)(F)F | -10.5 |
| H | CC(=O)C(O)OC(F)(F)F | CC(O)(O)C(O)OC(F)(F)F | -8.3 |